Electron affinities of radicals (computed, isolated molecules, 298.15 K, machine-learned potential, ±0.5 kcal/mol)

radical,anion,electron affinity (kcal/mol)
CSC1=N[N]C(Br)=C1,CSc1cc(Br)[n-]n1,70.4
[O]c1cc[nH]c(=O)c1,O=c1cc([O-])cc[nH]1,68.4
O=C1C=C(O)C=C[N]1,O=c1cc(O)cc[n-]1,64.7
[CH2]S(=O)(=O)CSSCCl,[CH2-]S(=O)(=O)CSSCCl,63.4
CS(=O)(=O)[CH]SSCCl,CS(=O)(=O)[CH-]SSCCl,71.7
Cc1ccc(C([O])C=CC(=O)[SiH3])cc1,Cc1ccc(C([O-])C=CC(=O)[SiH3])cc1,67.3
CC(C)(C)[CH]C(=O)OC(=O)CC(F)F,CC(C)(C)[CH-]C(=O)OC(=O)CC(F)F,62.7
CC(C)(C)CC(=O)OC(=O)[CH]C(F)F,CC(C)(C)CC(=O)OC(=O)[CH-]C(F)F,73.8
[CH2]C(=O)Nc1cnno1,[CH2-]C(=O)Nc1cnno1,57.8
CC(=O)[N]c1cnno1,CC(=O)[N-]c1cnno1,80.8